Computed bond lengths and angles (gas phase, atoms numbered as in the SMILES, hydrogens last)

CP(C)CC(=O)SCBr:

bond	length (Å)
C1-P2	1.832
P2-C3	1.835
P2-C4	1.869
C4-C5	1.494
C5=O6	1.206
C5-S7	1.794
S7-C8	1.778
C8-Br9	1.947

angle	value (degrees)
C1-P2-C3	99.5
C1-P2-C4	100.7
C3-P2-C4	101.9
P2-C4-C5	114.4
C4-C5-O6	125.0
C4-C5-S7	112.8
O6-C5-S7	122.2
C5-S7-C8	98.4
S7-C8-Br9	113.5

CP(C)CC(=O)SCCN:

bond	length (Å)
C1-P2	1.836
P2-C3	1.832
P2-C4	1.866
C4-C5	1.498
C5=O6	1.210
C5-S7	1.778
S7-C8	1.804
C8-C9	1.526
C9-N10	1.455

angle	value (degrees)
C1-P2-C3	99.5
C1-P2-C4	101.6
C3-P2-C4	101.0
P2-C4-C5	115.1
C4-C5-O6	124.0
C4-C5-S7	113.3
O6-C5-S7	122.6
C5-S7-C8	99.0
S7-C8-C9	112.7
C8-C9-N10	114.3

CP(C)CC(=O)SCOc1ccccc1:

bond	length (Å)
C1-P2	1.833
P2-C3	1.835
P2-C4	1.868
C4-C5	1.496
C5=O6	1.209
C5-S7	1.786
S7-C8	1.815
C8-O9	1.404
O9-C10	1.372
C10:C11	1.390
C11:C12	1.394
C12:C13	1.388
C13:C14	1.393
C14:C15	1.386
C15:C10	1.393

angle	value (degrees)
C1-P2-C3	100.0
C1-P2-C4	101.1
C3-P2-C4	102.1
P2-C4-C5	115.4
C4-C5-O6	123.9
C4-C5-S7	112.5
O6-C5-S7	123.6
C5-S7-C8	101.4
S7-C8-O9	112.4
C8-O9-C10	118.7
O9-C10-C11	124.3
O9-C10-C15	115.2
C11-C10-C15	120.5
C10-C11-C12	119.0